# Geometry, computed (isolated molecules, Å, at the energy minimum)

19
C6H10O3
H -0.7962 -1.3100 -1.1715
H 1.5667 -1.2115 -0.8527
C -0.2043 -1.8473 -0.4204
H 2.0999 2.7667 -1.7474
H -0.6565 -2.8324 -0.3088
H 0.3037 -1.6150 1.6783
H -1.8141 -0.4663 2.3485
H -0.8817 0.8448 -1.0275
H -0.7146 2.2432 0.0046
C -1.5020 -0.4027 1.3180
C -0.2730 1.2760 -0.2299
H 0.2793 0.7927 1.8221
O 1.1158 -2.0648 -0.8683
C -0.2530 -1.1214 0.8933
O 1.2169 2.7257 -1.3579
H -2.3111 -0.3605 0.6011
O 1.9936 0.6980 -0.8449
C 1.0939 1.5020 -0.8178
C -0.2635 0.3827 0.9811
SMILES: O=C(O)C[C@H]1C[C@H]1CO